Reaction thermochemistry, calculated (gas phase, 298.15 K, from a machine-learned potential, ±0.6 kcal/mol)

reaction                                                                                   reaction enthalpy (kcal/mol)  Gibbs energy of reaction (kcal/mol)  log10 K
COCC#CCCO + C (methane) -> C#CCOC (methoxymethylacetylene) + CCCO (1-propanol)             8.0                           6.3                                  -4.6
COCC#CCN + [H][H] (hydrogen) -> COCC=CCN                                                   -41.0                         -31.7                                23.2
COCC#CCSC + ClCl (chlorine) -> COCC#CCSCCl + Cl (hydrogen chloride)                        -27.7                         -26.7                                19.6
COCC#CC[N+](=O)[O-] + ClCl (chlorine) -> COC(Cl)C#CC[N+](=O)[O-] + Cl (hydrogen chloride)  -29.9                         -29.1                                21.4
CP(C)C#CCN + ClCl (chlorine) -> CP(C)C#CC(N)Cl + Cl (hydrogen chloride)                    -31.1                         -30.3                                22.2
CP(C)CC#CC(N)=O + C (methane) -> CC#CC(N)=O + CP(C)C                                       3.3                           0.9                                  -0.6
CS(=O)(=O)C#CCCl + [H][H] (hydrogen) -> CS(=O)(=O)C=CCCl                                   -51.0                         -41.3                                30.3
CSC#CCCCl -> C=CC#CSC + Cl (hydrogen chloride)                                             12.0                          1.5                                  -1.1